Bonds broken and formed, computed (isolated molecules, 298.15 K, bond dissociation enthalpies in kJ/mol, ±2 kJ/mol)

CSC1CCN(C(=O)O)C(=O)C1 + water (O) → methanol (CO) + O=C(O)N1CCC(S)CC1=O
Broken: C-S in CSC1CCN(C(=O)O)C(=O)C1 312.9, O-H in water (O) 496.4
Formed: C-O in methanol (CO) 384.1, S-H in O=C(O)N1CCC(S)CC1=O 368.4
ΔH = 809.3 - 752.5 = 56.8 kJ/mol

C#CCCC(Br)c1ccco1 + ammonia (N) → C#CCCC(N)c1ccco1 + hydrogen bromide (Br)
Broken: C-Br in C#CCCC(Br)c1ccco1 234.5, N-H in ammonia (N) 448.6
Formed: C-N in C#CCCC(N)c1ccco1 301.4, Br-H in hydrogen bromide (Br) 364.7
ΔH = 683.1 - 666.1 = 17.0 kJ/mol

CN(C)CC(=O)C=CCCc1ccccc1 + hydrogen fluoride (F) → CN(C)CF + O=CC=CCCc1ccccc1
Broken: C-C in CN(C)CC(=O)C=CCCc1ccccc1 316.0, F-H in hydrogen fluoride (F) 570.3
Formed: C-F in CN(C)CF 464.9, C-H in O=CC=CCCc1ccccc1 378.2
ΔH = 886.3 - 843.1 = 43.2 kJ/mol